One bond to hydrogen stretched or pressed, computed positions (nm) and forces (kJ/mol/nm, ±9). Atoms in the order of the SMILES, hydrogens last

molecule,bond,relaxed length (nm),length (nm),"force on H, away from its neighbour (kJ/mol/nm)",energy above the relaxed shape (kJ/mol)
C=C[C@H](C)C[C@@H](C=C)C(C)C,C9–H25,0.1095,0.1314,-3575,48.4
N#Cc1ccc([C@@H]2C=C[C@@H](C=O)C=C2)cc1,C7–H19,0.1095,0.0964,5941,34.3
O=C1C=CC[C@H]([SiH3])C1,C5–H12,0.1092,0.0961,6093,35.0
O=C1NC(=O)[C@H](C2CC2)[C@@H]1CF,C11–H22,0.1088,0.1306,-3835,51.1
O=CCNC(=O)CO,C3–H11,0.1094,0.1007,3475,13.9
C=C(C)CC(=O)CO,C7–H17,0.1095,0.1424,-4046,91.0

## C=C[C@H](C)C[C@@H](C=C)C(C)C

{"atoms": ["C", "C", "C", "C", "C", "C", "C", "C", "C", "C", "C", "H", "H", "H", "H", "H", "H", "H", "H", "H", "H", "H", "H", "H", "H", "H", "H", "H", "H", "H", "H"],
 "positions": [[0.196, -0.3588, 0.0144], [0.1675, -0.2516, 0.0881], [0.1479, -0.1132, 0.034], [0.2507, -0.0179, 0.0946], [0.0041, -0.0675, 0.0616], [-0.0331, 0.0682, 0.0009], [-0.0184, 0.0645, -0.1483], [0.0547, 0.15, -0.2196], [-0.1743, 0.1126, 0.0451], [-0.1986, 0.2588, 0.0101], [-0.2862, 0.0257, -0.0115], [0.2086, -0.4564, 0.059], [0.2076, -0.3512, -0.093], [0.1567, -0.2625, 0.1958], [0.1631, -0.1168, -0.0742], [0.2364, -0.01, 0.2026], [0.2427, 0.082, 0.052], [0.3519, -0.0541, 0.0766], [-0.0113, -0.0633, 0.17], [-0.0638, -0.1441, 0.0232], [0.036, 0.1437, 0.0393], [-0.0712, -0.0151, -0.2], [0.0618, 0.1422, -0.3272], [0.1095, 0.2303, -0.1719], [-0.1766, 0.1013, 0.176], [-0.1216, 0.323, 0.0529], [-0.1978, 0.2731, -0.0981], [-0.2955, 0.2921, 0.0477], [-0.2917, 0.0352, -0.12], [-0.2732, -0.0797, 0.0129], [-0.3824, 0.0574, 0.029]],
 "forces": [[6.0, -27.0, 4.0], [-4.0, 39.0, 3.0], [-7.0, -15.0, -3.0], [2.0, -6.0, 10.0], [48.0, -33.0, -5.0], [-52.0, -23.0, 268.0], [-88.0, -31.0, -23.0], [31.0, 44.0, 6.0], [-33.0, -221.0, 2943.0], [-38.0, -34.0, 203.0], [-33.0, -30.0, 259.0], [0.0, 8.0, -4.0], [-1.0, 0.0, -5.0], [1.0, -3.0, 5.0], [1.0, -1.0, -7.0], [0.0, 5.0, -8.0], [2.0, 3.0, -5.0], [-3.0, -3.0, 3.0], [-9.0, 16.0, -23.0], [-1.0, 9.0, 1.0], [5.0, 8.0, 6.0], [10.0, 5.0, 4.0], [3.0, -5.0, 1.0], [-12.0, -14.0, -6.0], [56.0, 306.0, -3561.0], [2.0, 6.0, 3.0], [10.0, -45.0, -6.0], [25.0, -9.0, -9.0], [39.0, 33.0, -17.0], [-1.0, 27.0, -13.0], [38.0, -8.0, -21.0]]}

## N#Cc1ccc([C@@H]2C=C[C@@H](C=O)C=C2)cc1

{"atoms": ["N", "C", "C", "C", "C", "C", "C", "C", "C", "C", "C", "O", "C", "C", "C", "C", "H", "H", "H", "H", "H", "H", "H", "H", "H", "H", "H"],
 "positions": [[-0.4072, 0.3719, 0.2929], [-0.322, 0.3124, 0.2418], [-0.2165, 0.2389, 0.1783], [-0.2444, 0.1175, 0.1149], [-0.142, 0.0469, 0.054], [-0.0112, 0.0956, 0.0552], [0.0993, 0.016, -0.0119], [0.0713, 0.0015, -0.1589], [0.0656, -0.1154, -0.2227], [0.0936, -0.2473, -0.1571], [0.2228, -0.3029, -0.2152], [0.2307, -0.4054, -0.2779], [0.11, -0.2344, -0.0085], [0.1154, -0.1175, 0.0553], [0.0155, 0.2167, 0.1186], [-0.0863, 0.2886, 0.18], [-0.3456, 0.0798, 0.1142], [-0.1632, -0.0471, 0.0048], [0.1807, 0.0663, -0.0006], [0.0513, 0.0931, -0.2132], [0.0429, -0.1174, -0.3286], [0.0155, -0.3197, -0.1813], [0.3119, -0.2404, -0.1954], [0.1209, -0.3264, 0.0475], [0.1288, -0.1158, 0.1628], [0.1165, 0.2552, 0.12], [-0.0654, 0.3826, 0.2291]],
 "forces": [[23.0, -18.0, -10.0], [-31.0, 28.0, 10.0], [11.0, -17.0, -7.0], [-35.0, 3.0, 13.0], [-16.0, 24.0, 10.0], [-120.0, -58.0, -8.0], [-4767.0, -2913.0, -628.0], [-80.0, -56.0, -59.0], [8.0, 34.0, -16.0], [-12.0, -12.0, 17.0], [26.0, -10.0, -29.0], [-3.0, 24.0, 21.0], [2.0, 27.0, 43.0], [-68.0, -115.0, -19.0], [-20.0, -37.0, -22.0], [29.0, 13.0, 10.0], [17.0, 5.0, -4.0], [5.0, -5.0, 1.0], [5019.0, 3103.0, 690.0], [-1.0, -1.0, -6.0], [6.0, -4.0, -1.0], [0.0, -5.0, -4.0], [-20.0, -7.0, -2.0], [2.0, -6.0, -4.0], [4.0, -3.0, 4.0], [27.0, 16.0, 4.0], [-6.0, -10.0, -6.0]]}

## O=C1C=CC[C@H]([SiH3])C1

{"atoms": ["O", "C", "C", "C", "C", "C", "Si", "C", "H", "H", "H", "H", "H", "H", "H", "H", "H", "H"],
 "positions": [[0.1739, -0.2534, -0.0806], [0.1209, -0.1589, -0.0253], [0.1811, -0.0953, 0.0934], [0.1253, 0.0112, 0.1523], [0.0022, 0.079, 0.1], [-0.0222, 0.0479, -0.0479], [-0.1865, 0.1162, -0.1075], [-0.0121, -0.1032, -0.0715], [0.2711, -0.1413, 0.1318], [0.17, 0.0515, 0.2425], [-0.0836, 0.0467, 0.1603], [0.0097, 0.1738, 0.1137], [0.057, 0.0966, -0.1058], [-0.1933, 0.2618, -0.083], [-0.2956, 0.05, -0.0328], [-0.2039, 0.0897, -0.2516], [-0.0254, -0.1305, -0.1761], [-0.0898, -0.1548, -0.014]],
 "forces": [[-14.0, 36.0, 12.0], [19.0, -28.0, 0.0], [-4.0, -21.0, -8.0], [-10.0, -88.0, -1.0], [-490.0, -5715.0, -798.0], [-33.0, -98.0, -9.0], [6.0, -4.0, 5.0], [1.0, 4.0, -45.0], [22.0, -6.0, 0.0], [5.0, 9.0, 2.0], [-7.0, -106.0, -19.0], [505.0, 6013.0, 847.0], [8.0, 11.0, 3.0], [-1.0, -9.0, 0.0], [-7.0, 2.0, 1.0], [2.0, 3.0, -7.0], [4.0, -3.0, 8.0], [-7.0, -1.0, 9.0]]}

## O=C1NC(=O)[C@H](C2CC2)[C@@H]1CF

{"atoms": ["O", "C", "N", "C", "O", "C", "C", "C", "C", "C", "C", "F", "H", "H", "H", "H", "H", "H", "H", "H", "H", "H"],
 "positions": [[-0.3547, 0.0261, 0.0316], [-0.2366, 0.024, 0.0546], [-0.1748, 0.0806, 0.1641], [-0.037, 0.0645, 0.1675], [0.0361, 0.1141, 0.2491], [0.0002, -0.0296, 0.0534], [0.1278, 0.0089, -0.0158], [0.2053, -0.098, -0.0881], [0.2578, -0.0398, 0.0402], [-0.1275, -0.0368, -0.0327], [-0.1217, 0.0405, -0.1627], [-0.0964, 0.1745, -0.1354], [-0.2248, 0.135, 0.2325], [0.0155, -0.127, 0.101], [0.1282, 0.1075, -0.0599], [0.2549, -0.0712, -0.1801], [0.166, -0.1987, -0.0853], [0.2538, -0.1008, 0.1292], [0.3425, 0.0267, 0.0348], [-0.1556, -0.1392, -0.057], [-0.0416, 0.0039, -0.2266], [-0.2365, 0.0337, -0.2246]],
 "forces": [[-15.0, 0.0, 17.0], [-5.0, -5.0, 15.0], [25.0, -21.0, -24.0], [-42.0, -13.0, -24.0], [21.0, 9.0, 16.0], [29.0, 41.0, -10.0], [-18.0, 12.0, 0.0], [0.0, -33.0, 9.0], [3.0, -5.0, 23.0], [-181.0, 42.0, -102.0], [-2916.0, 20.0, -1517.0], [-117.0, -262.0, -90.0], [-9.0, 14.0, 14.0], [-10.0, 2.0, -12.0], [3.0, 3.0, 5.0], [7.0, 2.0, -9.0], [6.0, 15.0, -1.0], [-2.0, 6.0, -21.0], [2.0, -1.0, 0.0], [1.0, -8.0, -8.0], [-150.0, 22.0, -109.0], [3367.0, 161.0, 1830.0]]}

## O=CCNC(=O)CO

{"atoms": ["O", "C", "C", "N", "C", "O", "C", "O", "H", "H", "H", "H", "H", "H", "H"],
 "positions": [[-0.1949, -0.2355, -0.0102], [-0.0782, -0.2609, -0.0273], [0.0297, -0.1566, -0.025], [-0.0275, -0.0276, 0.0001], [0.0494, 0.0828, 0.0059], [0.1707, 0.0796, -0.0085], [-0.0218, 0.2145, 0.0314], [0.0716, 0.3182, 0.0394], [-0.0442, -0.3639, -0.0456], [0.0831, -0.1593, -0.1205], [0.0974, -0.1817, 0.0452], [-0.1274, -0.0233, 0.0118], [-0.0787, 0.207, 0.1245], [-0.0927, 0.2324, -0.0499], [0.1572, 0.2763, 0.0225]],
 "forces": [[-35.0, -4.0, 1.0], [-18.0, 21.0, -48.0], [-2155.0, 758.0, -2326.0], [-44.0, 93.0, -2.0], [-29.0, -21.0, 18.0], [17.0, -2.0, -6.0], [3.0, 3.0, 5.0], [3.0, -14.0, -9.0], [0.0, -18.0, 4.0], [-63.0, 6.0, -61.0], [2334.0, -838.0, 2434.0], [-6.0, 11.0, -9.0], [6.0, -3.0, -6.0], [-2.0, 1.0, -1.0], [-12.0, 6.0, 5.0]]}

## C=C(C)CC(=O)CO

{"atoms": ["C", "C", "C", "C", "C", "O", "C", "O", "H", "H", "H", "H", "H", "H", "H", "H", "H", "H"],
 "positions": [[0.0304, 0.1365, 0.1721], [0.0618, 0.0281, 0.101], [0.1966, 0.0082, 0.0386], [-0.0376, -0.0827, 0.078], [-0.0744, -0.0973, -0.0679], [-0.059, -0.2006, -0.1295], [-0.1329, 0.0231, -0.1382], [-0.1651, -0.0061, -0.271], [0.1022, 0.2157, 0.1879], [-0.0676, 0.1483, 0.2165], [0.2616, 0.0936, 0.0567], [0.1883, -0.0066, -0.0692], [0.2445, -0.0812, 0.0789], [0.0026, -0.1786, 0.1108], [-0.1292, -0.0622, 0.1341], [-0.0603, 0.1049, -0.1326], [-0.248, 0.0654, -0.0659], [-0.1406, -0.0988, -0.2837]],
 "forces": [[-11.0, 5.0, 1.0], [-13.0, 14.0, -2.0], [30.0, 20.0, 18.0], [-40.0, 13.0, 54.0], [-292.0, 76.0, 185.0], [-6.0, 10.0, -66.0], [-2714.0, 818.0, 1157.0], [85.0, 233.0, 502.0], [3.0, -1.0, 3.0], [13.0, -5.0, -8.0], [-10.0, -12.0, -2.0], [3.0, -3.0, -21.0], [-1.0, -6.0, -6.0], [13.0, 0.0, -14.0], [40.0, -13.0, -35.0], [-355.0, 135.0, 127.0], [3322.0, -1223.0, -1962.0], [-65.0, -61.0, 68.0]]}